Calculated conformers (isolated molecules, atoms numbered as in the SMILES, hydrogens last, machine-learned potential, ±0.1 kcal/mol)

CC(=O)OCN(C)C(=O)Cc1ccc(Cl)cc1:

| conformer | shape | ΔE (kcal/mol) |
| --- | --- | --- |
| 1 | C1-C2-O4-C5 177°; C2-O4-C5-N6 -166°; O4-C5-N6-C7 -72°; C5-N6-C8-O9 -164°; N6-C8-C10-C11 -79° | 0.00 |
| 2 | C1-C2-O4-C5 177°; C2-O4-C5-N6 -110°; O4-C5-N6-C7 -72°; C5-N6-C8-O9 179°; N6-C8-C10-C11 78° | 0.93 |
| 3 | C1-C2-O4-C5 177°; C2-O4-C5-N6 -86°; O4-C5-N6-C7 88°; C5-N6-C8-O9 -8°; N6-C8-C10-C11 -73° | 1.86 |
| 4 | C1-C2-O4-C5 179°; C2-O4-C5-N6 178°; O4-C5-N6-C7 -85°; C5-N6-C8-O9 179°; N6-C8-C10-C11 82° | 2.28 |
| 5 | C1-C2-O4-C5 -177°; C2-O4-C5-N6 -179°; O4-C5-N6-C7 73°; C5-N6-C8-O9 -8°; N6-C8-C10-C11 -75° | 2.92 |

CC(=O)OCN(C)C(C)=O:

| conformer | shape | ΔE (kcal/mol) |
| --- | --- | --- |
| 1 | C1-C2-O4-C5 -180°; C2-O4-C5-N6 179°; O4-C5-N6-C7 -77°; C5-N6-C8-C9 14° | 0.00 |
| 2 | C1-C2-O4-C5 179°; C2-O4-C5-N6 178°; O4-C5-N6-C7 -72°; C5-N6-C8-C9 -174° | 0.98 |

CC(C)CC(=O)N(C)CBr:

| conformer | shape | ΔE (kcal/mol) |
| --- | --- | --- |
| 1 | C1-C2-C4-C5 -166°; C2-C4-C5-O6 7°; C4-C5-N7-C8 -171°; C5-N7-C9-Br10 -82° | 0.00 |
| 2 | C1-C2-C4-C5 61°; C2-C4-C5-O6 -100°; C4-C5-N7-C8 174°; C5-N7-C9-Br10 81° | 0.53 |
| 3 | C1-C2-C4-C5 166°; C2-C4-C5-O6 -7°; C4-C5-N7-C8 -12°; C5-N7-C9-Br10 91° | 0.70 |
| 4 | C1-C2-C4-C5 -63°; C2-C4-C5-O6 98°; C4-C5-N7-C8 11°; C5-N7-C9-Br10 -90° | 1.06 |
| 5 | C1-C2-C4-C5 -170°; C2-C4-C5-O6 73°; C4-C5-N7-C8 -170°; C5-N7-C9-Br10 -84° | 1.15 |